**Conformers (calculated, gas phase, atoms numbered as in the SMILES, hydrogens last, machine-learned potential, ±0.4 kJ/mol)**

CC(=O)c1ccc2c(c1)CCO[C@H]2C[C@H]1CC[C@@H](F)C1

{"conformer": "1", "shape": "C1-C2-C4-C5 2°; O12-C13-C14-C15 59°; C13-C14-C15-C16 72°", "delta_e_kj_per_mol": 0.0}
{"conformer": "2", "shape": "C1-C2-C4-C5 -1°; O12-C13-C14-C15 50°; C13-C14-C15-C16 64°", "delta_e_kj_per_mol": 3.9}
{"conformer": "3", "shape": "C1-C2-C4-C5 2°; O12-C13-C14-C15 -56°; C13-C14-C15-C16 -179°", "delta_e_kj_per_mol": 4.1}
{"conformer": "4", "shape": "C1-C2-C4-C5 -180°; O12-C13-C14-C15 -55°; C13-C14-C15-C16 -179°", "delta_e_kj_per_mol": 4.5}
{"conformer": "5", "shape": "C1-C2-C4-C5 -179°; O12-C13-C14-C15 52°; C13-C14-C15-C16 68°", "delta_e_kj_per_mol": 4.8}

CC(=O)c1ccc2c(c1)CCO[C@H]2C[C@@H]1CC[C@H](F)C1

{"conformer": "1", "shape": "C1-C2-C4-C5 0°; O12-C13-C14-C15 -55°; C13-C14-C15-C16 -59°", "delta_e_kj_per_mol": 0.0}
{"conformer": "2", "shape": "C1-C2-C4-C5 179°; O12-C13-C14-C15 -58°; C13-C14-C15-C16 -61°", "delta_e_kj_per_mol": 0.7}
{"conformer": "3", "shape": "C1-C2-C4-C5 2°; O12-C13-C14-C15 71°; C13-C14-C15-C16 -67°", "delta_e_kj_per_mol": 2.8}
{"conformer": "4", "shape": "C1-C2-C4-C5 -180°; O12-C13-C14-C15 71°; C13-C14-C15-C16 -67°", "delta_e_kj_per_mol": 2.9}
{"conformer": "5", "shape": "C1-C2-C4-C5 180°; O12-C13-C14-C15 59°; C13-C14-C15-C16 -167°", "delta_e_kj_per_mol": 3.8}

CC(=O)c1ccc2cc(C#C[C@H]3CCCCO3)ccc2c1/C=N/O

{"conformer": "1", "shape": "C1-C2-C4-C5 -18°; C20-C21-C22-N23 -50°; C22-N23-O24-H43 176°; C11 on C12 axial", "delta_e_kj_per_mol": 0.0}
{"conformer": "2", "shape": "C1-C2-C4-C5 -15°; C20-C21-C22-N23 -51°; C22-N23-O24-H43 176°; C11 on C12 axial", "delta_e_kj_per_mol": 0.0}
{"conformer": "3", "shape": "C1-C2-C4-C5 -133°; C20-C21-C22-N23 -135°; C22-N23-O24-H43 -176°; C11 on C12 axial", "delta_e_kj_per_mol": 0.8}
{"conformer": "4", "shape": "C1-C2-C4-C5 18°; C20-C21-C22-N23 49°; C22-N23-O24-H43 -176°; C11 on C12 equatorial", "delta_e_kj_per_mol": 2.9}
{"conformer": "5", "shape": "C1-C2-C4-C5 -129°; C20-C21-C22-N23 -139°; C22-N23-O24-H43 -176°; C11 on C12 equatorial", "delta_e_kj_per_mol": 3.3}

CC(=O)c1ccc2cc(C#C[C@H]3CCCCO3)ccc2c1/C=N\O

{"conformer": "1", "shape": "C1-C2-C4-C5 -14°; C20-C21-C22-N23 71°; C22-N23-O24-H43 178°; C11 on C12 axial", "delta_e_kj_per_mol": 0.0}
{"conformer": "2", "shape": "C1-C2-C4-C5 -40°; C20-C21-C22-N23 112°; C22-N23-O24-H43 -180°; C11 on C12 axial", "delta_e_kj_per_mol": 2.4}
{"conformer": "3", "shape": "C1-C2-C4-C5 -144°; C20-C21-C22-N23 -118°; C22-N23-O24-H43 178°; C11 on C12 axial", "delta_e_kj_per_mol": 3.3}
{"conformer": "4", "shape": "C1-C2-C4-C5 -145°; C20-C21-C22-N23 -118°; C22-N23-O24-H43 177°; C11 on C12 axial", "delta_e_kj_per_mol": 3.6}
{"conformer": "5", "shape": "C1-C2-C4-C5 -145°; C20-C21-C22-N23 -117°; C22-N23-O24-H43 177°; C11 on C12 equatorial", "delta_e_kj_per_mol": 6.3}

CC(=O)c1ccc2cc(C(N)=O)cc(CN)c2n1

{"conformer": "1", "shape": "C1-C2-C4-C5 180°; C8-C9-C10-N11 -21°; C9-C10-N11-H25 -172°; C13-C14-C15-N16 -112°; C14-C15-N16-H30 57°", "delta_e_kj_per_mol": 0.0}
{"conformer": "2", "shape": "C1-C2-C4-C5 -179°; C8-C9-C10-N11 -165°; C9-C10-N11-H25 172°; C13-C14-C15-N16 7°; C14-C15-N16-H30 76°", "delta_e_kj_per_mol": 1.1}
{"conformer": "3", "shape": "C1-C2-C4-C5 -179°; C8-C9-C10-N11 171°; C9-C10-N11-H25 -13°; C13-C14-C15-N16 12°; C14-C15-N16-H30 78°", "delta_e_kj_per_mol": 2.2}
{"conformer": "4", "shape": "C1-C2-C4-C5 -178°; C8-C9-C10-N11 -22°; C9-C10-N11-H25 -172°; C13-C14-C15-N16 -3°; C14-C15-N16-H30 171°", "delta_e_kj_per_mol": 5.6}

CC(=O)c1ccc2cc([C@H](O)CCO)sc2c1

{"conformer": "1", "shape": "C1-C2-C4-C5 179°; C8-C9-C10-O11 -176°; C9-C10-O11-H25 -89°; C9-C10-C12-C13 58°; C10-C12-C13-O14 63°; hydrogen bond O11-H···O14 1.91 Å", "delta_e_kj_per_mol": 0.0}
{"conformer": "2", "shape": "C1-C2-C4-C5 180°; C8-C9-C10-O11 -130°; C9-C10-O11-H25 54°; C9-C10-C12-C13 -179°; C10-C12-C13-O14 -76°; hydrogen bond O14-H···O11 2.01 Å", "delta_e_kj_per_mol": 1.0}
{"conformer": "3", "shape": "C1-C2-C4-C5 1°; C8-C9-C10-O11 9°; C9-C10-O11-H25 -164°; C9-C10-C12-C13 -175°; C10-C12-C13-O14 -62°; hydrogen bond O11-H···O14 1.94 Å", "delta_e_kj_per_mol": 1.6}
{"conformer": "4", "shape": "C1-C2-C4-C5 0°; C8-C9-C10-O11 -130°; C9-C10-O11-H25 53°; C9-C10-C12-C13 -179°; C10-C12-C13-O14 -76°; hydrogen bond O14-H···O11 2.02 Å", "delta_e_kj_per_mol": 1.8}
{"conformer": "5", "shape": "C1-C2-C4-C5 180°; C8-C9-C10-O11 -148°; C9-C10-O11-H25 -163°; C9-C10-C12-C13 -175°; C10-C12-C13-O14 -63°; hydrogen bond O11-H···O14 1.95 Å", "delta_e_kj_per_mol": 1.8}